## Isomers (computed, gas phase, 298.15 K, machine-learned potential, ±0.01 eV)

### C11H11FO2

isomer	enthalpy above the lowest of these (eV)
CC(=O)[C@H](O)/C=C/c1ccc(F)cc1	0.000
CC(=O)[C@H](O)/C=C\c1ccc(F)cc1	0.074

### C7H11NO4S

isomer	enthalpy above the lowest of these (eV)
C=C[C@H](OC(=O)CC(N)=O)[S@@](C)=O	0.000
C=C[C@H](OC(=O)CC(N)=O)[S@](C)=O	0.052

### C16H20N2O4

isomer	enthalpy above the lowest of these (eV)
CC(=O)Oc1cc(CC(=O)[C@H]2CCNC2)cc2c1O[C@H](N)C2	0.000
CC(=O)Oc1cc(CC(=O)[C@H]2CCNC2)cc2c1O[C@@H](N)C2	0.030